Reaction energies, calculated (gas phase, 298.15 K, ±0.6 kcal/mol)

reaction	type	heat of reaction (kcal/mol)
COc1ccc(CC(=N)N)c(Cl)c1 + hydrogen chloride, Cl = COc1ccc(CC(=N)N)cc1 + chlorine, ClCl	reverse of the chlorination of the aromatic ring	29.4
N=C(N)Cc1ccc(OCCl)cc1 + hydrogen chloride, Cl = COc1ccc(CC(=N)N)cc1 + chlorine, ClCl	reverse of the chlorination of a saturated carbon	30.0
CCS(C)(=O)=O + N=CN = CS(=O)(=O)CC(=N)N + methane, C	reverse of the exchange of groups with methane	-7.5
CS(=O)(=O)C(Cl)C(=N)N + hydrogen chloride, Cl = CS(=O)(=O)CC(=N)N + chlorine, ClCl	reverse of the chlorination of a saturated carbon	23.2
CSCC(N)N = CSCC(=N)N + hydrogen, [H][H]	reverse of the hydrogenation of the C=N bond	11.1
CC(=N)N + dimethyl sulfide, CSC = CSCC(=N)N + methane, C	reverse of the exchange of groups with methane	-4.3
CC[Si](C)(C)C + N=CN = C[Si](C)(C)CC(=N)N + methane, C	reverse of the exchange of groups with methane	-10.5
C[Si](C)(C)CC(N)N = C[Si](C)(C)CC(=N)N + hydrogen, [H][H]	reverse of the hydrogenation of the C=N bond	9.8
CCc1ccc(C)cc1 + N=CN = Cc1ccc(CC(=N)N)cc1 + methane, C	reverse of the exchange of groups with methane	-7.8
CC(=N)N + Cc1ccc(C)cc1 = Cc1ccc(CC(=N)N)cc1 + methane, C	reverse of the exchange of groups with methane	-2.9
N#CCCC(N)N = N#CCCC(=N)N + hydrogen, [H][H]	reverse of the hydrogenation of the C=N bond	13.4
N#CC(Cl)CC(=N)N + hydrogen chloride, Cl = N#CCCC(=N)N + chlorine, ClCl	reverse of the chlorination of a saturated carbon	23.3
CCB(O)O + N=CN = N=C(N)CB(O)O + methane, C	reverse of the exchange of groups with methane	-11.6
N=C(N)C(Cl)B(O)O + hydrogen chloride, Cl = N=C(N)CB(O)O + chlorine, ClCl	reverse of the chlorination of a saturated carbon	28.4
CC(=N)N + carbon dioxide, O=C=O = N=C(N)CC(=O)O	reverse of the loss of carbon dioxide	6.6
propionic acid, CCC(=O)O + N=CN = N=C(N)CC(=O)O + methane, C	reverse of the exchange of groups with methane	-7.2